Calculated electron affinities of radicals (gas phase, 298.15 K, ±0.5 kcal/mol):

radical,anion,electron affinity (kcal/mol)
C=CC1C[N]SC1C,C=CC1C[N-]SC1C,18.4
C=CC1C[N]CO1,C=CC1C[N-]CO1,27.0
C=CC1COC[C](C#N)C1Cc1ccsn1,C=CC1COC[C-](C#N)C1Cc1ccsn1,46.1